Reaction enthalpies from bond strengths (computed, gas phase, 298.15 K, bond dissociation enthalpies in kJ/mol, machine-learned potential, ±2 kJ/mol):

NCCOc1ccccc1 + bromine (BrBr) → NCC(Br)Oc1ccccc1 + hydrogen bromide (Br): ΔH -58.9 kJ/mol
  broken: C-H in NCCOc1ccccc1 404.3, Br-Br in bromine (BrBr) 192.5
  formed: C-Br in NCC(Br)Oc1ccccc1 291.0, H-Br in hydrogen bromide (Br) 364.7